Reaction thermochemistry (computed, isolated molecules, 298.15 K, ±1.1 kcal/mol):

| reaction | heat of reaction (kcal/mol) | Gibbs energy of reaction (kcal/mol) |
| --- | --- | --- |
| COCCOc1c(N)ncnc1CNC(=O)NC1(N)CCC1 + ClCl (chlorine) = Nc1ncnc(CNC(=O)NC2(N)CCC2)c1OCCOCCl + Cl (hydrogen chloride) | -28.2 | -26.9 |
| COCCOc1c(N)ncnc1CNC(=O)NC1(N)CCC1 + [H][H] (hydrogen) = CCCC(N)NC(=O)NCc1ncnc(N)c1OCCOC | -26.1 | -18.6 |
| COCCOc1c(N)ncnc1CNC(=O)NC1(N)CCC1 + [H][H] (hydrogen) = CCC(C)(N)NC(=O)NCc1ncnc(N)c1OCCOC | -30.9 | -23.3 |
| COCCOc1c(N)ncnc1CNC(=O)NC1(N)CCC1 + O (water) = COCCOc1c(N)ncnc1CNC(=O)O + NC1(N)CCC1 | 4.9 | 1.3 |
| COCCOc1c(N)ncnc1CNC(=O)NC1(N)CCC1 + ClCl (chlorine) = COCCOc1c(N)nc(Cl)nc1CNC(=O)NC1(N)CCC1 + Cl (hydrogen chloride) | -28.2 | -27.6 |
| COCCOc1c(N)ncnc1CNC(=O)NC1(N)CCC1 + O (water) = COCCOc1c(N)ncnc1CN + NC1(NC(=O)O)CCC1 | 6.3 | 2.4 |
| COCCOc1c(N)ncnc1CNC(=O)NC1(N)CCC1 + C (methane) = CCOC + COc1c(N)ncnc1CNC(=O)NC1(N)CCC1 | 8.8 | 4.9 |
| COCCOc1c(N)ncnc1CNC(=O)NC1(N)CCC1 + ClCl (chlorine) = COCCOc1c(N)ncnc1CNC(=O)NC1(N)CC(Cl)C1 + Cl (hydrogen chloride) | -29.9 | -30.0 |
| COCCOc1cnc2cc(C(O)P(C)C)c(C)cc2n1 = COCCOc1cnc2cc(C(=O)P(C)C)c(C)cc2n1 + [H][H] (hydrogen) | 15.4 | 6.7 |
| COCCOc1cnc2cc(C(O)P(C)C)c(C)cc2n1 + C (methane) = COCCOc1cnc2cc(C)c(C)cc2n1 + CP(C)CO | 5.9 | 2.1 |
| COCCOc1cnc2cc(C(O)P(C)C)c(C)cc2n1 + O[N+](=O)[O-] (nitric acid) = COCCOc1cnc2cc(C(O)P(C)C)c(C)c([N+](=O)[O-])c2n1 + O (water) | -24.3 | -23.3 |
| COCCOc1cnc2cc(C(O)P(C)C)c(C)cc2n1 + O[N+](=O)[O-] (nitric acid) = COCCOc1cnc2c([N+](=O)[O-])c(C(O)P(C)C)c(C)cc2n1 + O (water) | -22.0 | -21.3 |
| COCCOc1cnc2cc(C(O)P(C)C)c(C)cc2n1 + ClCl (chlorine) = COC(Cl)COc1cnc2cc(C(O)P(C)C)c(C)cc2n1 + Cl (hydrogen chloride) | -33.8 | -33.1 |
| COCCOc1cnc2cc(C(O)P(C)C)c(C)cc2n1 + ClCl (chlorine) = COCCOc1nc2cc(C)c(C(O)P(C)C)cc2nc1Cl + Cl (hydrogen chloride) | -29.0 | -28.6 |
| COCCOc1cnc2cc(C(O)P(C)C)c(C)cc2n1 + ClCl (chlorine) = COCCOc1cnc2cc(C(O)P(C)C)c(C)c(Cl)c2n1 + Cl (hydrogen chloride) | -26.3 | -26.0 |
| COCCOc1cnc2cc(C(O)P(C)C)c(C)cc2n1 + ClCl (chlorine) = Cc1cc2nc(OCCOCCl)cnc2cc1C(O)P(C)C + Cl (hydrogen chloride) | -30.2 | -28.8 |